## Deprotonation enthalpies (computed, gas phase, 298.15 K, machine-learned potential, ±0.5 kcal/mol)

### CSC1CC(=O)N(OC(C)=O)C1

| ion formed | atom | deprotonation enthalpy (kcal/mol) |
| --- | --- | --- |
| CSC1[CH-]C(=O)N(OC(C)=O)C1 | C | 349.1 |
| [CH2-]C(=O)ON1CC(SC)CC1=O | C | 356.8 |

### CSC1CC(=O)N(SC)C1

| ion formed | atom | deprotonation enthalpy (kcal/mol) |
| --- | --- | --- |
| CSC1[CH-]C(=O)N(SC)C1 | C | 357.4 |